Calculated conformers of O=CC[SiH2]CCO (gas phase, atoms numbered as in the SMILES, hydrogens last, machine-learned potential, ±0.4 kJ/mol):

{"conformer": "1", "shape": "O1-C2-C3-Si4 -90°; C2-C3-Si4-C5 86°; C3-Si4-C5-C6 -47°; Si4-C5-C6-O7 71°; C5-C6-O7-H17 -97°; hydrogen bond O7-H···O1 1.89 Å", "energy_above_the_lowest_kj_per_mol": 0.0}
{"conformer": "2", "shape": "O1-C2-C3-Si4 108°; C2-C3-Si4-C5 -72°; C3-Si4-C5-C6 44°; Si4-C5-C6-O7 49°; C5-C6-O7-H17 -158°", "energy_above_the_lowest_kj_per_mol": 2.9}
{"conformer": "3", "shape": "O1-C2-C3-Si4 -91°; C2-C3-Si4-C5 59°; C3-Si4-C5-C6 44°; Si4-C5-C6-O7 48°; C5-C6-O7-H17 180°", "energy_above_the_lowest_kj_per_mol": 5.3}
{"conformer": "4", "shape": "O1-C2-C3-Si4 -27°; C2-C3-Si4-C5 85°; C3-Si4-C5-C6 -54°; Si4-C5-C6-O7 -60°; C5-C6-O7-H17 85°; hydrogen bond O7-H···O1 2.00 Å", "energy_above_the_lowest_kj_per_mol": 8.2}
{"conformer": "5", "shape": "O1-C2-C3-Si4 -87°; C2-C3-Si4-C5 55°; C3-Si4-C5-C6 58°; Si4-C5-C6-O7 177°; C5-C6-O7-H17 68°", "energy_above_the_lowest_kj_per_mol": 9.7}